Calculated isomers (gas phase, 298.15 K, ±0.5 kcal/mol):

**C9H14BrN3O3**

isomer	enthalpy above the lowest of these (kcal/mol)
NC(=O)[C@]1(Br)CC[C@H]2[C@@H](C1)NCN2C(=O)O	0.0
NC(=O)[C@H]1C[C@H](Br)C[C@]2([N+](=O)[O-])CC[C@@H]2N1	93.2
CO[C@]1(C)C[C@@H](N(C)c2nonc2Br)CO1	113.0

**C9H7ClN2**

isomer	enthalpy above the lowest of these (kcal/mol)
N#CCC(=N)c1ccc(Cl)cc1	0.0
N#C[C@H]1N[C@@H]1c1ccc(Cl)cc1	19.7
N#Cc1ccc(N2C[C@H]2Cl)cc1	22.2

**C4H4BrFO2**

isomer	enthalpy above the lowest of these (kcal/mol)
O=C(F)/C=C/[C@H](O)Br	0.0
O=C(/C=C/F)OCBr	8.3